# Conformers (calculated, gas phase, atoms numbered as in the SMILES, hydrogens last, from a machine-learned potential, ±0.1 kcal/mol)

## CN(C)C[C@H](C=O)C(=O)O

{"conformer": "1", "shape": "C1-N2-C4-C5 -163°; N2-C4-C5-C6 179°; C4-C5-C6-O7 8°; C4-C5-C8-O9 154°; C5-C8-O10-H21 0°; hydrogen bond O10-H···N2 1.70 Å", "relative_energy_kcal_per_mol": 0.00}
{"conformer": "2", "shape": "C1-N2-C4-C5 -73°; N2-C4-C5-C6 89°; C4-C5-C6-O7 13°; C4-C5-C8-O9 -168°; C5-C8-O10-H21 5°; hydrogen bond O10-H···N2 1.67 Å", "relative_energy_kcal_per_mol": 0.71}
{"conformer": "3", "shape": "C1-N2-C4-C5 -167°; N2-C4-C5-C6 46°; C4-C5-C6-O7 -140°; C4-C5-C8-O9 -42°; C5-C8-O10-H21 -6°; hydrogen bond O10-H···O7 1.73 Å", "relative_energy_kcal_per_mol": 2.57}
{"conformer": "4", "shape": "C1-N2-C4-C5 -169°; N2-C4-C5-C6 170°; C4-C5-C6-O7 7°; C4-C5-C8-O9 -119°; C5-C8-O10-H21 -179°", "relative_energy_kcal_per_mol": 3.62}
{"conformer": "5", "shape": "C1-N2-C4-C5 -78°; N2-C4-C5-C6 -60°; C4-C5-C6-O7 -169°; C4-C5-C8-O9 -17°; C5-C8-O10-H21 -11°; hydrogen bond O10-H···O7 1.81 Å", "relative_energy_kcal_per_mol": 3.72}

## CN(C)C[C@H](C=O)C(F)(F)F

{"conformer": "1", "shape": "C1-N2-C4-C5 -68°; N2-C4-C5-C6 -44°; C4-C5-C6-O7 124°; C4-C5-C8-F9 -179°", "relative_energy_kcal_per_mol": 0.00}
{"conformer": "2", "shape": "C1-N2-C4-C5 -84°; N2-C4-C5-C6 -77°; C4-C5-C6-O7 -15°; C4-C5-C8-F9 177°", "relative_energy_kcal_per_mol": 1.26}
{"conformer": "3", "shape": "C1-N2-C4-C5 -169°; N2-C4-C5-C6 176°; C4-C5-C6-O7 86°; C4-C5-C8-F9 165°", "relative_energy_kcal_per_mol": 2.14}
{"conformer": "4", "shape": "C1-N2-C4-C5 160°; N2-C4-C5-C6 -65°; C4-C5-C6-O7 -114°; C4-C5-C8-F9 56°", "relative_energy_kcal_per_mol": 2.21}